Computed reaction energies (gas phase, 298.15 K, from a machine-learned potential, ±3 kJ/mol):

reaction: type | ΔH (kJ/mol) | ΔG (kJ/mol)
N=C(N)Cc1ccccc1 + C → CCc1ccccc1 + N=CN: exchange of groups with methane | 32 | 22
N=C(N)Cc1ccccc1 + C → CC(=N)N + Cc1ccccc1: exchange of groups with methane | 11 | -1